Conformers, calculated (gas phase, atoms numbered as in the SMILES, hydrogens last, ±0.1 kcal/mol)

C=C[C@H]1C=CCC[C@H]1C(=O)OC:

conformer: shape, relative energy (kcal/mol)
1: C1-C2-C3-C4 120°; C7-C8-C9-O10 7°; C8-C9-O11-C12 -177°, 0.00
2: C1-C2-C3-C4 123°; C7-C8-C9-O10 -165°; C8-C9-O11-C12 176°, 0.89
3: C1-C2-C3-C4 123°; C7-C8-C9-O10 104°; C8-C9-O11-C12 178°, 2.01
4: C1-C2-C3-C4 -17°; C7-C8-C9-O10 45°; C8-C9-O11-C12 -176°, 2.45
5: C1-C2-C3-C4 123°; C7-C8-C9-O10 -90°; C8-C9-O11-C12 -178°, 3.13

C=C[C@H]1C=CCC[C@@H]1C(=O)OC:

1: C1-C2-C3-C4 125°; C7-C8-C9-O10 -68°; C8-C9-O11-C12 -180°, 0.00
2: C1-C2-C3-C4 -16°; C7-C8-C9-O10 -95°; C8-C9-O11-C12 -176°, 0.50
3: C1-C2-C3-C4 123°; C7-C8-C9-O10 109°; C8-C9-O11-C12 179°, 0.74
4: C1-C2-C3-C4 -13°; C7-C8-C9-O10 -134°; C8-C9-O11-C12 178°, 0.85
5: C1-C2-C3-C4 -11°; C7-C8-C9-O10 9°; C8-C9-O11-C12 -179°, 0.89

C=C[C@H]1C=CCC[C@H]1CC#N:

1: C1-C2-C3-C4 122°; C7-C8-C9-C10 -179°, 0.00
2: C1-C2-C3-C4 -21°; C7-C8-C9-C10 178°, 0.25
3: C1-C2-C3-C4 118°; C7-C8-C9-C10 -64°, 0.38
4: C1-C2-C3-C4 -19°; C7-C8-C9-C10 -66°, 0.74
5: C1-C2-C3-C4 130°; C7-C8-C9-C10 -53°, 1.13